Computed enthalpies of isomers (isolated molecules, 298.15 K)

C13H13N5O5 (±1.4 kJ/mol)

| isomer | enthalpy above the lowest of these (kJ/mol) |
| --- | --- |
| CC(=O)N(/C=N/O)c1c(C(=O)O)cc2c(CO)nncc2c1N | 0.0 |
| CC(=O)N(/C=N\O)c1c(C(=O)O)cc2c(CO)nncc2c1N | 4.1 |

C7H10FN (±0.8 kJ/mol)

| isomer | enthalpy above the lowest of these (kJ/mol) |
| --- | --- |
| C=C(C)/N=C/C=C/CF | 0.0 |
| C=C(C)/N=C/C=C\CF | 7.1 |
| C=C(C)/N=C\C=C\CF | 10.4 |
| C=C(C)/N=C\C=C/CF | 21.0 |

C11H14O3S (±3 kJ/mol)

| isomer | enthalpy above the lowest of these (kJ/mol) |
| --- | --- |
| O=S(=O)(c1ccccc1)[C@@H]1CCCCO1 | 0.0 |
| C=Cc1cccc(OCC)c1S(C)(=O)=O | 68.2 |
| CS(=O)(=O)c1ccc2c(c1)[C@@H](CCO)C2 | 73.6 |
| CCO[C@@H]1c2ccccc2[C@@H]1S(C)(=O)=O | 88.6 |